Vibrations of O=C(/C=C(/O)Oc1ccccc1)CCCl, C11H11ClO3 (calculated, gas phase, harmonic):

Harmonic vibrations (cm^-1): 17, 24, 39, 92, 99, 111, 153, 178, 185, 243, 260, 317, 332, 408, 417, 424, 497, 520, 565, 604, 624, 650, 700, 720, 764, 783, 787, 824, 838, 862, 868, 913, 983, 988, 1004, 1020, 1020, 1046, 1095, 1101, 1159, 1173, 1189, 1196, 1210, 1232, 1264, 1296, 1310, 1325, 1356, 1382, 1417, 1462, 1494, 1499, 1528, 1642, 1649, 1710, 1737, 3057, 3103, 3116, 3179, 3190, 3196, 3204, 3211, 3216, 3217, 3819
Zero-point energy: 5.444 eV
Entropy at 298.15 K (vibrations below 60 cm^-1 counted as 60): 506.9 J/(mol K)
Rotational constants (GHz): 0.619, 0.360, 0.256